## Effects of one substituent (calculated, isolated molecules, 298.15 K, ±0.5 kcal/mol)

### Bond dissociation enthalpy

{"substituent": "dimethylamino", "molecule": "CN(C)CC(O)CCO", "product": "CN(C)C[CH]CCO + [OH]", "bond_dissociation_enthalpy_kcal_per_mol": 94.5}
{"substituent": "cyclobutyl", "molecule": "OCCC(O)CC1CCC1", "product": "OCC[CH]CC1CCC1 + [OH]", "bond_dissociation_enthalpy_kcal_per_mol": 96.8}
{"substituent": "amino", "molecule": "NCC(O)CCO", "product": "NC[CH]CCO + [OH]", "bond_dissociation_enthalpy_kcal_per_mol": 96.8}
{"substituent": "H", "molecule": "CC(O)CCO", "product": "C[CH]CCO + [OH]", "bond_dissociation_enthalpy_kcal_per_mol": 97.2}
{"substituent": "methoxycarbonyl", "molecule": "COC(=O)CC(O)CCO", "product": "COC(=O)C[CH]CCO + [OH]", "bond_dissociation_enthalpy_kcal_per_mol": 97.7}

{"substituent": "acetyl", "molecule": "C=CC(OC(=O)CCC)C(C)=O", "product": "[CH]=C + CCCC(=O)O[CH]C(C)=O", "bond_dissociation_enthalpy_kcal_per_mol": 90.8}
{"substituent": "H", "molecule": "C=CCOC(=O)CCC", "product": "[CH]=C + [CH2]OC(=O)CCC", "bond_dissociation_enthalpy_kcal_per_mol": 99.3}
{"substituent": "ethyl", "molecule": "C=CC(CC)OC(=O)CCC", "product": "[CH]=C + CC[CH]OC(=O)CCC", "bond_dissociation_enthalpy_kcal_per_mol": 99.3}
{"substituent": "trifluoromethyl", "molecule": "C=CC(OC(=O)CCC)C(F)(F)F", "product": "[CH]=C + CCCC(=O)O[CH]C(F)(F)F", "bond_dissociation_enthalpy_kcal_per_mol": 100.1}
{"substituent": "hydroxymethyl", "molecule": "C=CC(CO)OC(=O)CCC", "product": "[CH]=C + CCCC(=O)O[CH]CO", "bond_dissociation_enthalpy_kcal_per_mol": 100.1}

### Proton affinity

{"substituent": "hydroxy", "molecule": "Nc1ccc(O)nc1", "product": "Nc1ccc(O)[nH+]c1", "proton_affinity_kcal_per_mol": 223.3}
{"substituent": "carbamoyl", "molecule": "NC(=O)c1ccc(N)cn1", "product": "NC(=O)c1ccc(N)c[nH+]1", "proton_affinity_kcal_per_mol": 225.6}
{"substituent": "H", "molecule": "Nc1cccnc1 (3-aminopyridine)", "product": "Nc1ccc[nH+]c1", "proton_affinity_kcal_per_mol": 228.2}
{"substituent": "amino", "molecule": "Nc1ccc(N)nc1", "product": "Nc1ccc(N)[nH+]c1", "proton_affinity_kcal_per_mol": 230.6}
{"substituent": "methoxycarbonyl", "molecule": "COC(=O)c1ccc(N)cn1", "product": "COC(=O)c1ccc(N)c[nH+]1", "proton_affinity_kcal_per_mol": 230.8}